Calculated proton affinities (isolated molecules, 298.15 K, from a machine-learned potential, ±0.5 kcal/mol):

O=C(CCO)CCCO:

{"ion_formed": "OCCCC(=[OH+])CCO", "atom": "O", "proton_affinity_kcal_per_mol": 215.5}

O=C(CCO)CCCl:

{"ion_formed": "OCCC(=[OH+])CCCl", "atom": "O", "proton_affinity_kcal_per_mol": 204.7}

O=C(CCl)CC1CC1:

{"ion_formed": "[OH+]=C(CCl)CC1CC1", "atom": "O", "proton_affinity_kcal_per_mol": 197.0}

O=C(CCl)COO:

{"ion_formed": "OOCC(=[OH+])CCl", "atom": "O", "proton_affinity_kcal_per_mol": 189.1}